Vibrations, calculated (gas phase, harmonic)

CSc1cccc(C(=O)CCc2ccccc2)c1, C16H16OS

Frequencies (harmonic, cm-1): 9, 26, 38, 47, 61, 84, 134, 165, 183, 199, 238, 260, 310, 323, 356, 386, 410, 424, 428, 475, 499, 511, 556, 600, 628, 675, 692, 712, 737, 748, 765, 781, 808, 818, 860, 892, 905, 927, 941, 974, 976, 987, 988, 1000, 1004, 1010, 1013, 1019, 1050, 1067, 1104, 1108, 1137, 1165, 1175, 1190, 1199, 1211, 1234, 1282, 1308, 1331, 1342, 1352, 1360, 1365, 1374, 1439, 1477, 1488, 1490, 1495, 1497, 1518, 1533, 1615, 1632, 1638, 1654, 1727, 3044, 3051, 3066, 3102, 3122, 3134, 3148, 3162, 3171, 3185, 3188, 3195, 3199, 3207, 3213, 3218
Zero-point energy: 173.8 kcal/mol
Entropy at 298.15 K (vibrations below 60 cm^-1 counted as 60): 547.5 J/(mol K)
Rotational constants (GHz): 0.492, 0.346, 0.248

COC(=O)[C@H](NC(=O)c1ccccc1)C(C)=O, C12H13NO4

Frequencies (harmonic, cm-1): 30, 41, 48, 62, 76, 86, 105, 153, 160, 164, 178, 196, 250, 276, 294, 330, 374, 409, 420, 456, 504, 518, 548, 625, 635, 654, 696, 703, 725, 760, 813, 863, 869, 888, 949, 965, 987, 997, 1013, 1018, 1025, 1049, 1060, 1100, 1130, 1174, 1175, 1187, 1199, 1214, 1227, 1239, 1301, 1310, 1331, 1354, 1384, 1396, 1477, 1480, 1481, 1485, 1498, 1508, 1520, 1550, 1630, 1654, 1718, 1788, 1811, 3046, 3071, 3083, 3122, 3157, 3167, 3182, 3189, 3189, 3199, 3208, 3216, 3625
Zero-point energy: 148.3 kcal/mol
Entropy at 298.15 K (vibrations below 60 cm^-1 counted as 60): 553.9 J/(mol K)
Rotational constants (GHz): 1.012, 0.245, 0.210

CC(=O)Oc1ccc(OC(C)=O)o1, C8H8O5

Frequencies (harmonic, cm-1): 30, 33, 61, 69, 96, 98, 110, 198, 250, 260, 340, 354, 386, 459, 580, 588, 593, 615, 625, 671, 749, 770, 802, 844, 911, 927, 989, 1014, 1040, 1048, 1061, 1070, 1071, 1233, 1248, 1260, 1269, 1308, 1409, 1412, 1414, 1480, 1481, 1487, 1487, 1630, 1655, 1827, 1830, 3069, 3069, 3144, 3144, 3186, 3187, 3315, 3323
Zero-point energy: 96.6 kcal/mol
Entropy at 298.15 K (vibrations below 60 cm^-1 counted as 60): 475.3 J/(mol K)
Rotational constants (GHz): 3.132, 0.332, 0.301

NCC(=O)NCC(F)F, C4H8F2N2O

Frequencies (harmonic, cm-1): 40, 55, 77, 115, 208, 233, 260, 306, 437, 477, 508, 564, 581, 657, 678, 842, 872, 937, 962, 1089, 1117, 1127, 1153, 1162, 1179, 1264, 1307, 1331, 1359, 1398, 1409, 1451, 1468, 1486, 1563, 1669, 1748, 3052, 3082, 3104, 3122, 3148, 3526, 3612, 3614
Zero-point energy: 84.8 kcal/mol
Entropy at 298.15 K (vibrations below 60 cm^-1 counted as 60): 411.0 J/(mol K)
Rotational constants (GHz): 3.102, 0.836, 0.727